## Conformers of CC(C)(C)C1=CCC[C@@H]1C1CC1, calculated (gas phase, atoms numbered as in the SMILES, hydrogens last, ±0.1 kcal/mol)

| conformer | shape | ΔE (kcal/mol) |
| --- | --- | --- |
| 1 | C1-C2-C5-C6 102°; C8-C9-C10-C11 73° | 0.00 |
| 2 | C1-C2-C5-C6 -5°; C8-C9-C10-C11 25° | 1.22 |
| 3 | C1-C2-C5-C6 -150°; C8-C9-C10-C11 -35° | 1.64 |
| 4 | C1-C2-C5-C6 -7°; C8-C9-C10-C11 -67° | 2.88 |
| 5 | C1-C2-C5-C6 58°; C8-C9-C10-C11 -67° | 3.53 |